**Calculated bond strengths (gas phase, 298.15 K, some bonds left out, ±0.02 eV)**

N#CCCCCCS

bond: radicals formed; bond dissociation enthalpy (eV)
- C-S: [CH2]CCCCC#N + sulfanyl radical, [SH]; 3.238
- C-C: [CH2]CCCC#N + [CH2]S; 3.597
- C-C: [CH2]C#N + [CH2]CCCS; 3.613
- S-H: N#CCCCCC[S] + hydrogen atom, [H]; 3.760
- C-C: [CH2]CCC#N + [CH2]CS; 3.838
- C-C: [CH2]CC#N + [CH2]CCS; 3.924
- C-H: N#C[CH]CCCCS + hydrogen atom, [H]; 4.050
- C-H: N#CCCCC[CH]S + hydrogen atom, [H]; 4.070
- C-H: N#CCCC[CH]CS + hydrogen atom, [H]; 4.241
- C-H: N#CCC[CH]CCS + hydrogen atom, [H]; 4.316
- C-H: N#CC[CH]CCCS + hydrogen atom, [H]; 4.354
- C-C: [C]#N + [CH2]CCCCS; 5.262

O=C(O)c1ncns1

- C-C: O=[C]O + [c]1ncns1; 4.469
- C-O: O=[C]c1ncns1 + hydroxyl radical, [OH]; 4.794
- O-H: [O]C(=O)c1ncns1 + hydrogen atom, [H]; 4.893
- C-H: O=C(O)c1n[c]ns1 + hydrogen atom, [H]; 4.978

COC(=O)C1CC1(C)N

- C-O: methyl radical, [CH3] + CC1(N)CC1C([O])=O; 3.804
- C-C: COC(=O)C1C[C]1N + methyl radical, [CH3]; 4.028
- C-N: COC(=O)C1C[C]1C + amino radical, [NH2]; 4.117
- N-H: COC(=O)C1CC1(C)[NH] + hydrogen atom, [H]; 4.206
- C-H: [CH2]OC(=O)C1CC1(C)N + hydrogen atom, [H]; 4.299
- C-H: [CH2]C1(N)CC1C(=O)OC + hydrogen atom, [H]; 4.320
- C-O: methoxy radical, C[O] + CC1(N)CC1[C]=O; 4.350
- C-C: CO[C]=O + CC1(N)[CH]C1; 4.591
- C-H: COC(=O)C1[CH]C1(C)N + hydrogen atom, [H]; 4.722
- C-H: COC(=O)[C]1CC1(C)N + hydrogen atom, [H]; 4.740

CCCOC(=O)C(O)O

- C-H: CCCOC(=O)[C](O)O + hydrogen atom, [H]; 3.642
- C-O: CCCOC(=O)[CH]O + hydroxyl radical, [OH]; 3.661
- C-C: ethyl radical, [CH2]C + [CH2]OC(=O)C(O)O; 3.889
- C-C: CCCO[C]=O + O[CH]O; 3.900
- C-C: methyl radical, [CH3] + [CH2]COC(=O)C(O)O; 3.923
- C-H: CC[CH]OC(=O)C(O)O + hydrogen atom, [H]; 4.259
- C-H: C[CH]COC(=O)C(O)O + hydrogen atom, [H]; 4.304
- C-O: CCC[O] + O=[C]C(O)O; 4.392
- C-H: [CH2]CCOC(=O)C(O)O + hydrogen atom, [H]; 4.415
- O-H: CCCOC(=O)C([O])O + hydrogen atom, [H]; 4.599

S=CCc1cccs1

- C-C: [CH]=S + [CH2]c1cccs1; 3.021
- C-H: S=C[CH]c1cccs1 + hydrogen atom, [H]; 3.057
- C-C: [CH2]C=S + [c]1cccs1; 3.799
- C-H: S=[C]Cc1cccs1 + hydrogen atom, [H]; 4.030
- C-H: S=CCc1[c]ccs1 + hydrogen atom, [H]; 5.007
- C-H: S=CCc1c[c]cs1 + hydrogen atom, [H]; 5.008
- C-H: S=CCc1cc[c]s1 + hydrogen atom, [H]; 5.104

Brc1ncn[nH]1

- C-Br: bromine atom, [Br] + [c]1ncn[nH]1; 3.658
- N-H: BrC1=NC=N[N]1 + hydrogen atom, [H]; 4.563
- C-H: Brc1n[c]n[nH]1 + hydrogen atom, [H]; 5.166